## Calculated proton affinities (isolated molecules, 298.15 K, machine-learned potential, ±0.02 eV)

### O=[N+]([O-])CNS(=O)(=O)C[N+](=O)[O-]

ion formed: atom, proton affinity (eV)
- O=[N+]([O-])CNS(=O)(=[OH+])C[N+](=O)[O-]: O, 7.688

### C=Cc1cc(C(=O)OC)cc(CC)n1

- C=Cc1cc(C(=O)OC)cc(CC)[nH+]1: N, 9.872
- C=Cc1cc(C(=[OH+])OC)cc(CC)n1: O, 8.619
- C=Cc1cc(C(=O)[OH+]C)cc(CC)n1: O, 7.734

### CC=C=COC(C)=O

- CC=C=COC(C)=[OH+]: O, 8.593
- CC=C=C[OH+]C(C)=O: O, 7.828

### O=[N+]([O-])CNc1cccc(-c2ccccc2)c1

- O=[N+]([O-])C[NH2+]c1cccc(-c2ccccc2)c1: N, 8.813

### C=Cc1cc(C#N)cc(C=O)c1

- C=Cc1cc(C#N)cc(C=[OH+])c1: O, 8.303
- C=Cc1cc(C#[NH+])cc(C=O)c1: N, 8.300

### CS(=O)(=O)c1cc(Br)oc1O

- CS(=O)(=[OH+])c1cc(Br)oc1O: O, 8.275

### SC1CCC(Br)CC1

- [SH2+]C1CCC(Br)CC1: S, 8.264

### C=Cc1cccc(S(=O)(=O)NCO)c1

- C=Cc1cccc(S(=O)(=[OH+])NCO)c1: O, 8.641
- C=Cc1cccc(S(=O)(=O)NC[OH2+])c1: O, 8.477